Bond dissociation enthalpies, computed (isolated molecules, 298.15 K, machine-learned potential, ±0.5 kcal/mol)

**C=CCOC(=N)COC(F)(F)F**

bond: radicals formed | bond dissociation enthalpy (kcal/mol)
C-O: allyl radical ([CH2]C=C) + N=C([O])COC(F)(F)F | 67.9
C-H: C=C[CH]OC(=N)COC(F)(F)F + hydrogen atom ([H]) | 83.6
C-O: [CH2]C(=N)OCC=C + [O]C(F)(F)F | 91.0
C-H: C=CCOC(=N)[CH]OC(F)(F)F + hydrogen atom ([H]) | 93.1
C-C: C=CCO[C]=N + [CH2]OC(F)(F)F | 93.3
C-C: vinyl radical ([CH]=C) + [CH2]OC(=N)COC(F)(F)F | 99.8
C-O: C=CC[O] + N=[C]COC(F)(F)F | 100.5
N-H: C=CCOC(=[N])COC(F)(F)F + hydrogen atom ([H]) | 102.4
C-O: C=CCOC(=N)C[O] + F[C](F)F | 103.4
C-H: C=[C]COC(=N)COC(F)(F)F + hydrogen atom ([H]) | 109.7
C-H: [CH]=CCOC(=N)COC(F)(F)F + hydrogen atom ([H]) | 111.6
C-F: C=CCOC(=N)CO[C](F)F + fluorine atom ([F]) | 128.1

**CC#CCC(=N)OC**

C-O: CC#CCC(=N)[O] + methyl radical ([CH3]) | 80.7
C-C: [CH2]C#CC + CO[C]=N | 83.5
C-H: CC#C[CH]C(=N)OC + hydrogen atom ([H]) | 84.6
C-H: [CH2]C#CCC(=N)OC + hydrogen atom ([H]) | 91.5
C-H: [CH2]OC(=N)CC#CC + hydrogen atom ([H]) | 99.2
N-H: CC#CCC(=[N])OC + hydrogen atom ([H]) | 101.0
C-O: CC#CC[C]=N + methoxy radical (C[O]) | 101.1
C-C: [C]#CC + [CH2]C(=N)OC | 118.7
C-C: methyl radical ([CH3]) + [C]#CCC(=N)OC | 126.3

**CC#CCC(=N)OCC**

C-O: CC#CCC(=N)[O] + ethyl radical ([CH2]C) | 82.7
C-C: [CH2]C#CC + CCO[C]=N | 83.1
C-H: CC#C[CH]C(=N)OCC + hydrogen atom ([H]) | 84.6
C-C: [CH2]OC(=N)CC#CC + methyl radical ([CH3]) | 90.1
C-H: [CH2]C#CCC(=N)OCC + hydrogen atom ([H]) | 91.3
C-H: CC#CCC(=N)O[CH]C + hydrogen atom ([H]) | 97.8
N-H: CC#CCC(=[N])OCC + hydrogen atom ([H]) | 100.7
C-O: CC#CC[C]=N + CC[O] | 101.1
C-H: [CH2]COC(=N)CC#CC + hydrogen atom ([H]) | 102.6
C-C: [C]#CC + [CH2]C(=N)OCC | 118.7
C-C: methyl radical ([CH3]) + [C]#CCC(=N)OCC | 126.2

**CC#CCC(=N)OCc1ccccc1**

C-O: CC#CCC(=N)[O] + benzyl radical ([CH2]c1ccccc1) | 69.5
C-C: [CH2]C#CC + N=[C]OCc1ccccc1 | 83.2
C-H: CC#C[CH]C(=N)OCc1ccccc1 + hydrogen atom ([H]) | 84.7
C-H: CC#CCC(=N)O[CH]c1ccccc1 + hydrogen atom ([H]) | 88.3
C-H: [CH2]C#CCC(=N)OCc1ccccc1 + hydrogen atom ([H]) | 91.4
C-O: CC#CC[C]=N + [O]Cc1ccccc1 | 100.7
N-H: CC#CCC(=[N])OCc1ccccc1 + hydrogen atom ([H]) | 100.8
C-C: [CH2]OC(=N)CC#CC + phenyl radical ([c]1ccccc1) | 101.4
C-H: CC#CCC(=N)OCc1c[c]ccc1 + hydrogen atom ([H]) | 112.6
C-H: CC#CCC(=N)OCc1cc[c]cc1 + hydrogen atom ([H]) | 112.6
C-H: CC#CCC(=N)OCc1[c]cccc1 + hydrogen atom ([H]) | 112.7
C-C: [C]#CC + [CH2]C(=N)OCc1ccccc1 | 118.9
C-C: methyl radical ([CH3]) + [C]#CCC(=N)OCc1ccccc1 | 126.2